## Electron affinities of radicals (calculated, isolated molecules, 298.15 K, from a machine-learned potential, ±0.02 eV)

radical: anion, electron affinity (eV)
- CCC1CCC(C(C)C)C1[N]C: CCC1CCC(C(C)C)C1[N-]C, 0.913